Relaxed molecules: computed positions (Å); atoms in no particular order

atom x y z
C1 -1.212 1.002 0.166
C2 0.173 0.990 0.806
H3 -0.370 0.084 2.565
H4 0.489 -0.514 -2.152
N5 0.225 -0.106 1.770
H6 1.165 -0.244 2.117
C7 0.278 -0.477 -1.086
H8 2.064 0.301 -0.101
H9 -1.768 -0.036 -1.686
H10 1.145 1.477 -1.047
H11 -2.009 0.946 0.906
C12 1.063 0.621 -0.375
H13 -1.342 1.927 -0.396
C14 -1.203 -0.217 -0.774
N15 0.714 -1.860 -0.633
O16 -0.105 -2.759 -0.709
O17 1.879 -2.009 -0.300
H18 0.442 1.964 1.225
H19 -1.627 -1.093 -0.297

Bonds of each atom but hydrogen, with their lengths:
C1: C2 1.526, H11 1.089, H13 1.090, C14 1.539
C2: C1 1.526, N5 1.461, C12 1.524, H18 1.094
N5: C2 1.461, H3 1.011, H6 1.011
C7: H4 1.087, C12 1.526, C14 1.536, N15 1.519
C12: C2 1.524, C7 1.526, H8 1.086, H10 1.091
C14: C1 1.539, C7 1.536, H9 1.088, H19 1.084
N15: C7 1.519, O16 1.218, O17 1.221
O16: N15 1.218
O17: N15 1.221

Double bond: N15=O17

SMILES: N[C@@H]1CC[C@H]([N+](=O)[O-])C1

Atoms in the order of the SMILES: N5, C2, C1, C14, C7, N15, O17, O16, C12

atom x y z
C1 1.581 -0.453 0.689
C2 0.593 0.487 0.428
C3 -0.585 -1.149 -0.891
H4 0.691 1.487 0.823
C5 -2.060 2.161 -0.080
H6 2.276 -2.453 0.398
O7 2.676 -0.157 1.446
H8 -1.427 -1.418 -1.514
C9 -0.510 0.142 -0.360
H10 -2.139 0.817 -1.597
C11 1.493 -1.743 0.177
H12 0.334 -3.079 -1.023
H13 -2.890 2.719 -0.482
C14 0.406 -2.081 -0.615
Br15 -1.461 2.898 1.547
H16 2.611 0.751 1.749
C17 -1.591 1.074 -0.696

Bonds of each atom but hydrogen, with their lengths:
C1: C2 1.388, O7 1.364, C11 1.391
C2: C1 1.388, H4 1.080, C9 1.399
C3: H8 1.081, C9 1.398, C14 1.388
C5: H13 1.078, Br15 1.884, C17 1.335
O7: C1 1.364, H16 0.959
C9: C2 1.399, C3 1.398, C17 1.466
C11: C1 1.391, H6 1.080, C14 1.387
C14: C3 1.388, C11 1.387, H12 1.081
Br15: C5 1.884
C17: C5 1.335, C9 1.466, H10 1.085

Double bond: C5=C17
Aromatic bonds: C1:C2, C1:C11, C2:C9, C3:C9, C3:C14, C11:C14

SMILES: Oc1cccc(/C=C\Br)c1

Atoms in the order of the SMILES: O7, C1, C11, C14, C3, C9, C17, C5, Br15, C2

atom x y z
H1 0.314 -2.989 0.213
H2 -4.789 1.191 -1.127
C3 2.809 -0.324 1.174
C4 2.091 1.993 -1.945
H5 2.188 1.103 -2.554
H6 -2.792 -1.358 1.579
H7 -2.307 0.234 2.142
H8 1.287 -0.184 -0.753
H9 -0.559 1.491 0.980
O10 1.723 0.452 1.183
C11 -0.409 0.741 0.200
C12 -2.396 -0.395 1.254
H13 2.417 2.929 -2.375
C14 -3.346 0.224 0.329
H15 1.501 2.822 -0.104
F16 3.313 -0.350 2.397
H17 -1.727 -1.291 -1.321
C18 1.588 1.931 -0.715
C19 -4.108 0.739 -0.450
F20 3.758 0.101 0.337
H21 -0.928 1.097 -0.692
C22 -1.060 -1.564 -0.509
C23 -1.001 -0.600 0.639
C24 -0.360 -2.695 -0.580
C25 1.074 0.668 -0.105
F26 2.531 -1.589 0.818
H27 -0.444 -3.354 -1.433
H28 -0.366 -1.023 1.420

Bonds of each atom but hydrogen, with their lengths:
C3: O10 1.335, F16 1.323, F20 1.335, F26 1.343
C4: H5 1.083, H13 1.080, C18 1.330
O10: C3 1.335, C25 1.458
C11: H9 1.092, H21 1.092, C23 1.530, C25 1.516
C12: H6 1.091, H7 1.092, C14 1.463, C23 1.538
C14: C12 1.463, C19 1.205
F16: C3 1.323
C18: C4 1.330, H15 1.084, C25 1.494
C19: H2 1.061, C14 1.205
F20: C3 1.335
C22: H17 1.086, C23 1.500, C24 1.332
C23: C11 1.530, C12 1.538, C22 1.500, H28 1.092
C24: H1 1.081, C22 1.332, H27 1.081
C25: H8 1.091, O10 1.458, C11 1.516, C18 1.494
F26: C3 1.343

Double bonds: C4=C18, C22=C24
Triple bond: C14#C19

SMILES: C#CC[C@@H](C=C)C[C@@H](C=C)OC(F)(F)F

Atoms in the order of the SMILES: C19, C14, C12, C23, C22, C24, C11, C25, C18, C4, O10, C3, F16, F26, F20

atom x y z
C1 0.037 -1.142 -1.465
H2 -2.172 -1.054 -1.155
C3 0.934 1.809 0.759
H4 -0.322 -0.968 -3.633
H5 0.491 -0.561 3.130
H6 1.193 2.849 0.636
C7 0.536 -0.127 2.141
C8 -1.668 -2.847 -2.288
O9 -2.839 -3.343 -1.839
C10 0.664 1.032 -0.369
H11 0.600 3.813 2.617
H12 0.718 -1.963 -1.655
H13 -2.914 -4.228 -2.215
O14 -0.932 -3.473 -3.011
O15 1.103 1.883 3.186
H16 0.730 1.492 -1.347
C17 0.867 1.226 2.020
H18 1.542 3.609 4.110
C19 -1.410 -1.487 -1.783
H20 2.336 3.419 2.531
H21 -0.894 0.474 -2.654
C22 0.269 -0.877 1.013
H23 0.006 -1.922 1.118
C24 1.412 3.259 3.091
C25 0.324 -0.308 -0.266
C26 -0.607 -0.566 -2.674

Bonds of each atom but hydrogen, with their lengths:
C1: H12 1.083, C19 1.521, C25 1.488, C26 1.486
C3: H6 1.079, C10 1.396, C17 1.391
C7: H5 1.081, C17 1.398, C22 1.381
C8: O9 1.349, O14 1.207, C19 1.473
O9: C8 1.349, H13 0.964
C10: C3 1.396, H16 1.083, C25 1.386
O14: C8 1.207
O15: C17 1.359, C24 1.413
C17: C3 1.391, C7 1.398, O15 1.359
C19: C1 1.521, H2 1.078, C8 1.473, C26 1.512
C22: C7 1.381, H23 1.083, C25 1.401
C24: H11 1.091, O15 1.413, H18 1.085, H20 1.092
C25: C1 1.488, C10 1.386, C22 1.401
C26: C1 1.486, H4 1.078, C19 1.512, H21 1.079

Double bond: C8=O14
Aromatic bonds: C3:C10, C3:C17, C7:C17, C7:C22, C10:C25, C22:C25

SMILES: COc1ccc([C@@H]2C[C@H]2C(=O)O)cc1

Atoms in the order of the SMILES: C24, O15, C17, C3, C10, C25, C1, C26, C19, C8, O14, O9, C22, C7

atom x y z
C1 -1.363 1.031 1.120
H2 1.365 1.161 -1.764
C3 -1.868 2.353 0.502
H4 1.019 -1.848 -1.361
H5 -0.365 -3.837 -0.131
C6 -0.629 2.341 -0.422
C7 -0.507 0.822 -0.146
C8 0.884 0.233 -0.012
C9 0.686 -3.552 -0.087
H10 1.041 -3.723 0.926
N11 1.543 0.270 -1.319
H12 2.546 0.187 -1.217
C13 0.764 -1.190 0.518
O14 0.547 -1.405 1.702
H15 -2.090 0.263 1.371
H16 -0.726 1.205 1.986
H17 0.206 2.878 0.033
H18 1.252 -4.169 -0.780
H19 -0.753 2.672 -1.451
N20 0.878 -2.157 -0.414
H21 1.419 0.796 0.761
H22 -1.998 3.209 1.160
H23 -1.064 0.258 -0.899
H24 -2.782 2.200 -0.070

Bonds of each atom but hydrogen, with their lengths:
C1: C3 1.544, C7 1.542, H15 1.087, H16 1.089
C3: C1 1.544, C6 1.546, H22 1.087, H24 1.089
C6: C3 1.546, C7 1.549, H17 1.092, H19 1.088
C7: C1 1.542, C6 1.549, C8 1.516, H23 1.093
C8: C7 1.516, N11 1.464, C13 1.523, H21 1.096
C9: H5 1.090, H10 1.087, H18 1.087, N20 1.446
N11: H2 1.012, C8 1.464, H12 1.012
C13: C8 1.523, O14 1.223, N20 1.348
O14: C13 1.223
N20: H4 1.006, C9 1.446, C13 1.348

Double bond: C13=O14

SMILES: CNC(=O)[C@@H](N)C1CCC1

Atoms in the order of the SMILES: C9, N20, C13, O14, C8, N11, C7, C1, C3, C6

atom x y z
C1 1.793 0.086 0.052
H2 -2.731 2.102 2.571
C3 1.524 0.046 -1.446
H4 -0.753 1.625 -1.253
C5 2.142 -1.212 0.718
H6 2.172 -0.685 -1.928
C7 -2.225 1.189 2.276
O8 1.687 1.131 0.656
O9 -0.494 -2.359 -2.951
C10 -1.016 0.573 -1.137
H11 -1.306 1.057 2.840
H12 -2.869 0.325 2.425
O13 -1.925 1.350 0.883
O14 -1.014 -0.702 0.920
H15 -1.956 0.423 -1.667
H16 1.741 1.036 -1.849
C17 -0.232 -1.397 -2.350
C18 -1.293 0.311 0.331
H19 1.381 -1.955 0.479
H20 3.098 -1.573 0.335
H21 2.200 -1.076 1.793
C22 0.073 -0.297 -1.698

Bonds of each atom but hydrogen, with their lengths:
C1: C3 1.522, C5 1.500, O8 1.212
C3: C1 1.522, H6 1.089, H16 1.091, C22 1.512
C5: C1 1.500, H19 1.090, H20 1.091, H21 1.085
C7: H2 1.085, H11 1.086, H12 1.088, O13 1.434
O8: C1 1.212
O9: C17 1.164
C10: H4 1.091, H15 1.089, C18 1.517, C22 1.503
O13: C7 1.434, C18 1.336
O14: C18 1.205
C17: O9 1.164, C22 1.315
C18: C10 1.517, O13 1.336, O14 1.205
C22: C3 1.512, C10 1.503, C17 1.315

Double bonds: C1=O8, O9=C17, O14=C18, C17=C22

SMILES: COC(=O)CC(=C=O)CC(C)=O

Atoms in the order of the SMILES: C7, O13, C18, O14, C10, C22, C17, O9, C3, C1, C5, O8

atom x y z
F1 1.711 -1.843 -0.849
C2 1.479 2.141 2.490
C3 -0.384 1.429 1.028
H4 -0.899 -0.202 2.329
C5 -1.048 -1.026 -0.886
S6 0.809 2.668 1.007
H7 -0.590 -2.973 -1.572
F8 1.425 -0.612 -2.594
H9 1.074 0.572 3.910
C10 1.095 -1.790 -2.030
H11 -2.294 0.894 0.272
C12 -0.255 0.644 2.140
C13 -1.345 1.260 -0.109
H14 2.317 2.662 2.922
N15 -0.885 0.302 -1.105
O16 -1.713 -1.474 0.028
H17 -1.521 2.209 -0.612
H18 -0.829 -1.812 -2.888
C19 0.813 1.056 2.982
H20 -0.180 0.596 -1.759
F21 1.616 -2.746 -2.803
C22 -0.395 -1.956 -1.901

Bonds of each atom but hydrogen, with their lengths:
F1: C10 1.333
C2: S6 1.711, H14 1.077, C19 1.365
C3: S6 1.720, C12 1.367, C13 1.498
C5: N15 1.356, O16 1.216, C22 1.524
S6: C2 1.711, C3 1.720
F8: C10 1.347
C10: F1 1.333, F8 1.347, F21 1.335, C22 1.505
C12: C3 1.367, H4 1.080, C19 1.421
C13: C3 1.498, H11 1.086, N15 1.456, H17 1.088
N15: C5 1.356, C13 1.456, H20 1.006
O16: C5 1.216
C19: C2 1.365, H9 1.079, C12 1.421
F21: C10 1.335
C22: C5 1.524, H7 1.087, C10 1.505, H18 1.088

Double bond: C5=O16
Aromatic bonds: C2:S6, C2:C19, C3:S6, C3:C12, C12:C19

SMILES: O=C(CC(F)(F)F)NCc1cccs1

Atoms in the order of the SMILES: O16, C5, C22, C10, F8, F1, F21, N15, C13, C3, C12, C19, C2, S6

atom x y z
C1 -0.740 1.899 -1.201
H2 0.775 -1.731 1.839
H3 -1.293 -0.503 -0.098
H4 -0.898 2.075 0.889
H5 0.659 2.658 0.225
H6 -0.078 -2.467 -1.049
C7 0.460 -1.867 -0.332
H8 -0.828 -2.485 1.355
C9 0.018 -1.875 1.082
C10 0.547 0.543 0.470
C11 -0.106 1.891 0.161
O12 1.674 0.496 0.906
Cl13 0.474 1.841 -2.502
C14 -0.275 -0.662 0.227
H15 1.511 -1.715 -0.523
O16 -1.899 1.906 -1.450

Bonds of each atom but hydrogen, with their lengths:
C1: C11 1.502, Cl13 1.780, O16 1.185
C7: H6 1.079, C9 1.481, C14 1.518, H15 1.079
C9: H2 1.080, C7 1.481, H8 1.078, C14 1.513
C10: C11 1.529, O12 1.209, C14 1.479
C11: C1 1.502, H4 1.091, H5 1.085, C10 1.529
O12: C10 1.209
Cl13: C1 1.780
C14: H3 1.080, C7 1.518, C9 1.513, C10 1.479
O16: C1 1.185

Double bonds: C1=O16, C10=O12

SMILES: O=C(Cl)CC(=O)C1CC1

Atoms in the order of the SMILES: O16, C1, Cl13, C11, C10, O12, C14, C7, C9